Relaxed molecules: computed positions (Å); atoms in the order of the SMILES, hydrogens last

C=CCOC/C=C\[C@H]1CO1:

Bonds of each atom but hydrogen, with their lengths:
C1: C2 1.332, H11 1.084, H12 1.080
C2: C1 1.332, C3 1.498, H13 1.084
C3: C2 1.498, O4 1.420, H14 1.095, H15 1.089
O4: C3 1.420, C5 1.421
C5: O4 1.421, C6 1.499, H16 1.089, H17 1.092
C6: C5 1.499, C7 1.337, H18 1.084
C7: C6 1.337, C8 1.473, H19 1.085
C8: C7 1.473, C9 1.466, O10 1.438, H20 1.082
C9: C8 1.466, O10 1.424, H21 1.083, H22 1.083
O10: C8 1.438, C9 1.424

Double bonds: C1=C2, C6=C7

Angles: C1–C2–C3 123°, C2–C3–O4 113°, C3–O4–C5 113°, O4–C5–C6 112°, C5–C6–C7 127°, C6–C7–C8 127°, C7–C8–C9 120°, C7–C8–O10 115°, C9–C8–O10 59°, C8–C9–O10 60°, C8–O10–C9 62°

Positions:
C1 -0.070 1.897 1.391
C2 1.153 1.382 1.503
C3 1.974 0.942 0.330
O4 2.394 -0.410 0.437
C5 1.324 -1.340 0.343
C6 0.742 -1.378 -1.038
C7 -0.528 -1.140 -1.380
C8 -1.629 -0.784 -0.469
C9 -2.737 0.047 -0.950
O10 -2.904 -1.359 -0.802
H11 -0.538 2.011 0.420
H12 -0.629 2.227 2.254
H13 1.609 1.261 2.479
H14 1.412 1.102 -0.596
H15 2.896 1.518 0.274
H16 1.770 -2.305 0.581
H17 0.564 -1.124 1.097
H18 1.450 -1.613 -1.824
H19 -0.816 -1.214 -2.423
H20 -1.426 -0.770 0.594
H21 -3.291 0.654 -0.244
H22 -2.720 0.400 -1.974

N#CC[C@H]1CCC=C[C@H]1c1cccs1:

Bonds of each atom but hydrogen, with their lengths:
N1: C2 1.155
C2: N1 1.155, C3 1.463
C3: C2 1.463, C4 1.531, H15 1.091, H16 1.090
C4: C3 1.531, C5 1.523, C9 1.544, H17 1.095
C5: C4 1.523, C6 1.523, H18 1.092, H19 1.093
C6: C5 1.523, C7 1.500, H20 1.094, H21 1.091
C7: C6 1.500, C8 1.335, H22 1.082
C8: C7 1.335, C9 1.506, H23 1.083
C9: C4 1.544, C8 1.506, C10 1.507, H24 1.094
C10: C9 1.507, C11 1.371, S14 1.725
C11: C10 1.371, C12 1.422, H25 1.080
C12: C11 1.422, C13 1.365, H26 1.078
C13: C12 1.365, S14 1.712, H27 1.076
S14: C10 1.725, C13 1.712

Double bond: C7=C8
Triple bond: N1#C2
Aromatic bonds: C10:C11, C10:S14, C11:C12, C12:C13, C13:S14

Angles: N1–C2–C3 178°, C2–C3–C4 112°, C3–C4–C5 110°, C3–C4–C9 113°, C5–C4–C9 111°, C4–C5–C6 110°, C5–C6–C7 112°, C6–C7–C8 124°, C7–C8–C9 124°, C4–C9–C8 110°, C4–C9–C10 114°, C8–C9–C10 111°, C9–C10–C11 127°, C9–C10–S14 122°, C11–C10–S14 110°, C10–C11–C12 113°, C11–C12–C13 112°, C12–C13–S14 112°, C10–S14–C13 92°

Positions:
N1 1.283 1.251 -3.362
C2 1.499 0.651 -2.399
C3 1.723 -0.125 -1.179
C4 0.490 -0.941 -0.781
C5 0.786 -1.786 0.451
C6 -0.362 -2.749 0.724
C7 -1.696 -2.073 0.605
C8 -1.874 -0.880 0.033
C9 -0.762 -0.063 -0.570
C10 -0.511 1.188 0.231
C11 -0.262 2.447 -0.251
C12 -0.032 3.404 0.776
C13 -0.117 2.857 2.024
S14 -0.482 1.186 1.956
H15 1.994 0.566 -0.380
H16 2.569 -0.792 -1.348
H17 0.254 -1.618 -1.608
H18 0.935 -1.129 1.311
H19 1.717 -2.340 0.308
H20 -0.320 -3.586 0.021
H21 -0.260 -3.185 1.719
H22 -2.555 -2.594 1.007
H23 -2.864 -0.442 0.004
H24 -1.087 0.284 -1.555
H25 -0.241 2.671 -1.307
H26 0.177 4.446 0.595
H27 0.001 3.346 2.975

C=C/C=C(/C(=O)CC(C)=O)C(F)(F)F:

Bonds of each atom but hydrogen, with their lengths:
C1: C2 1.341, H15 1.082, H16 1.079
C2: C1 1.341, C3 1.449, H17 1.077
C3: C2 1.449, C4 1.346, H18 1.085
C4: C3 1.346, C5 1.503, C11 1.498
C5: C4 1.503, O6 1.211, C7 1.512
O6: C5 1.211
C7: C5 1.512, C8 1.522, H19 1.090, H20 1.089
C8: C7 1.522, C9 1.502, O10 1.210
C9: C8 1.502, H21 1.091, H22 1.090, H23 1.085
O10: C8 1.210
C11: C4 1.498, F12 1.330, F13 1.347, F14 1.345
F12: C11 1.330
F13: C11 1.347
F14: C11 1.345

Double bonds: C1=C2, C3=C4, C5=O6, C8=O10

Angles: C1–C2–C3 120°, C2–C3–C4 131°, C3–C4–C5 117°, C3–C4–C11 125°, C5–C4–C11 118°, C4–C5–O6 120°, C4–C5–C7 119°, O6–C5–C7 120°, C5–C7–C8 111°, C7–C8–C9 116°, C7–C8–O10 121°, C9–C8–O10 123°, C4–C11–F12 114°, C4–C11–F13 111°, C4–C11–F14 112°, F12–C11–F13 107°, F12–C11–F14 107°, F13–C11–F14 106°

Positions:
C1 -3.899 -1.019 -1.464
C2 -2.561 -1.007 -1.548
C3 -1.802 -0.007 -0.824
C4 -0.476 0.210 -0.739
C5 -0.029 1.332 0.156
O6 -0.800 2.217 0.455
C7 1.368 1.311 0.734
C8 1.470 0.282 1.851
C9 2.857 -0.022 2.341
O10 0.482 -0.246 2.309
C11 0.581 -0.579 -1.450
F12 0.106 -1.451 -2.335
F13 1.411 0.240 -2.124
F14 1.353 -1.274 -0.595
H15 -4.427 -0.290 -0.864
H16 -4.486 -1.755 -1.991
H17 -2.054 -1.743 -2.149
H18 -2.395 0.687 -0.238
H19 1.563 2.295 1.161
H20 2.131 1.113 -0.017
H21 3.380 -0.595 1.574
H22 3.419 0.898 2.502
H23 2.808 -0.602 3.257